Reaction enthalpies from bond strengths, calculated (gas phase, 298.15 K, bond dissociation enthalpies in kcal/mol, machine-learned potential, ±0.5 kcal/mol)

NC1CCCCC1Cl + hydrogen bromide (Br) -> ClC1CCCCC1Br + ammonia (N)
Broken: C-N in NC1CCCCC1Cl 86.7, Br-H in hydrogen bromide (Br) 87.2
Formed: C-Br in ClC1CCCCC1Br 69.9, N-H in ammonia (N) 107.2
ΔH = 173.9 - 177.1 = -3.2 kcal/mol